Bond lengths and angles, calculated (isolated molecules, atoms numbered as in the SMILES, hydrogens last):

CC#CCOC(=O)/C=C\c1ccc(C#N)cc1:

| bond | length (Å) |
| --- | --- |
| C1-C2 | 1.459 |
| C2#C3 | 1.206 |
| C3-C4 | 1.456 |
| C4-O5 | 1.441 |
| O5-C6 | 1.341 |
| C6=O7 | 1.206 |
| C6-C8 | 1.484 |
| C8=C9 | 1.339 |
| C9-C10 | 1.475 |
| C10:C11 | 1.396 |
| C11:C12 | 1.386 |
| C12:C13 | 1.396 |
| C13-C14 | 1.434 |
| C14#N15 | 1.159 |
| C13:C16 | 1.396 |
| C16:C17 | 1.385 |
| C17:C10 | 1.396 |
| C1-H18 | 1.088 |
| C1-H19 | 1.088 |
| C1-H20 | 1.089 |
| C4-H21 | 1.089 |
| C4-H22 | 1.088 |
| C8-H23 | 1.081 |
| C9-H24 | 1.084 |
| C11-H25 | 1.081 |
| C12-H26 | 1.080 |
| C16-H27 | 1.080 |
| C17-H28 | 1.081 |

| angle | value (degrees) |
| --- | --- |
| C1-C2-C3 | 179.3 |
| C2-C3-C4 | 177.9 |
| C3-C4-O5 | 107.4 |
| C4-O5-C6 | 115.8 |
| O5-C6-O7 | 124.3 |
| O5-C6-C8 | 112.1 |
| O7-C6-C8 | 123.6 |
| C6-C8-C9 | 126.1 |
| C8-C9-C10 | 126.6 |
| C9-C10-C11 | 119.9 |
| C9-C10-C17 | 121.0 |
| C11-C10-C17 | 119.2 |
| C10-C11-C12 | 120.6 |
| C11-C12-C13 | 119.6 |

CC(=O)/C=C/C(=O)OCN:

| bond | length (Å) |
| --- | --- |
| C1-C2 | 1.503 |
| C2=O3 | 1.213 |
| C2-C4 | 1.493 |
| C4=C5 | 1.334 |
| C5-C6 | 1.483 |
| C6=O7 | 1.208 |
| C6-O8 | 1.338 |
| O8-C9 | 1.462 |
| C9-N10 | 1.413 |
| C1-H11 | 1.091 |
| C1-H12 | 1.091 |
| C1-H13 | 1.085 |
| C4-H14 | 1.083 |
| C5-H15 | 1.081 |
| C9-H16 | 1.086 |
| C9-H17 | 1.086 |
| N10-H18 | 1.009 |
| N10-H19 | 1.009 |

| angle | value (degrees) |
| --- | --- |
| C1-C2-O3 | 122.5 |
| C1-C2-C4 | 116.1 |
| O3-C2-C4 | 121.4 |
| C2-C4-C5 | 121.0 |
| C4-C5-C6 | 120.6 |
| C5-C6-O7 | 125.0 |
| C5-C6-O8 | 111.0 |
| O7-C6-O8 | 124.0 |
| C6-O8-C9 | 114.8 |
| O8-C9-N10 | 110.7 |